Enthalpies of isomers (calculated, gas phase, 298.15 K):

C15H26O2 (±1.1 kJ/mol):

isomer: enthalpy above the lowest of these (kJ/mol)
CCO[C@@H]1C[C@@H]2CCC[C@@H]3OCCCC[C@H]3[C@H]21: 0
CCO[C@@H]1C[C@H]2CCC[C@@H]3OCCCC[C@H]3[C@@H]21: 6
CCO[C@@H]1C[C@@H]2CCC[C@H]3OCCCC[C@@H]3[C@@H]21: 12
CCO[C@@H]1C[C@@H]2CCC[C@@H]3OCCCC[C@@H]3[C@@H]21: 21

C6H10F2 (±1.5 kJ/mol):

F[C@H]1CC[C@H](F)CC1: 0
F[C@@H]1CCC[C@@H](F)C1: 4
C=CCCCC(F)F: 76
C[C@@H]1CC[C@H]1C(F)F: 83
CC[C@@H]1C[C@H]1C(F)F: 94
FC[C@@H](F)CC1CC1: 135

C8H10N2O4S (±1 kJ/mol):

COc1ccc(/C(=N\O)S(C)(=O)=O)cn1: 0
COc1ccc(/C(=N/O)S(C)(=O)=O)cn1: 11

C7H13N (±0.8 kJ/mol):

C=C(/C=C/CC)CN: 0
C=C(/C=C\CC)CN: 13

C7H9F4N (±0.9 kJ/mol):

C=C[C@@H](CF)N/C=C/C(F)(F)F: 0
C=C[C@@H](CF)N/C=C\C(F)(F)F: 7

C10H19BrO4SSi (±1.1 kJ/mol):

C[Si](C)(CS(C)(=O)=O)[C@@H]1[C@@H](C(=O)O)CC[C@@H]1Br: 0
C[Si](C)(CS(C)(=O)=O)[C@@H]1[C@@H](Br)CC[C@H]1C(=O)O: 1
C[Si](C)(CS(C)(=O)=O)[C@@H]1[C@H](Br)CC[C@@H]1C(=O)O: 4
C[Si](C)(CS(C)(=O)=O)[C@H]1[C@@H](C(=O)O)CC[C@@H]1Br: 8

C7H7F3O3S (±3 kJ/mol):

OC(O)(COC(F)(F)F)c1cccs1: 0
C=C[C@@H](S/C=C\OC(F)(F)F)C(=O)O: 82
C=C/C=C(/C(=O)S(C)(=O)=O)C(F)(F)F: 171
C=C/C=C(\C(=O)C(F)(F)F)S(C)(=O)=O: 183
C=C/C=C(\OC(F)(F)F)C(=O)[S@@](C)=O: 204

C10H11NO3 (±3 kJ/mol):

CC(=O)O[C@@H](C(N)=O)c1ccccc1: 0
COC(=O)[C@@H](C(N)=O)c1ccccc1: 10
NCCC(=O)c1cccc(C(=O)O)c1: 23
NC(=O)c1cccc(C(=O)CCO)c1: 31
CC(=O)NCC(=O)c1cccc(O)c1: 32
NC(=O)CC(=O)c1cccc(CO)c1: 42
CC(=O)Nc1cccc(C(=O)CO)c1: 45
COc1cccc(C(=O)CC(N)=O)c1: 64
CC(=O)Oc1cccc(C(=O)CN)c1: 72
COCC(=O)c1cccc(C(N)=O)c1: 92
CCCC(=O)c1cccc([N+](=O)[O-])c1: 331
CCc1cccc(C(=O)C[N+](=O)[O-])c1: 343